**Geometry (calculated, isolated molecules, Å, at the energy minimum)**

**O=C(Oc1cncnn1)[C@@]12CC[C@@H](B(O)O)[C@@H](CO)C[C@H]1O2, C12H16BN3O6**

38
O=C(Oc1cncnn1)[C@@]12CC[C@@H](B(O)O)[C@@H](CO)C[C@H]1O2 C12H16BN3O6
H -0.8190 0.5764 0.6083
O 1.1257 -0.5177 2.0032
O 1.9959 1.1516 0.7631
N 0.9649 3.9925 2.5124
H 0.6183 1.0339 -2.9015
C -1.0197 -1.4159 -1.4194
C -0.8515 0.1438 -1.5282
H -3.2857 0.6749 -0.7091
N 1.1027 3.0714 1.5504
H -0.8470 -3.1761 -0.1965
H 1.4082 -2.8420 0.7930
C 1.1340 -2.3549 -0.1414
C 1.8326 2.0161 1.8159
O -3.3236 -1.0609 -2.4424
H 3.0536 0.9284 3.2436
H -0.6168 -1.8506 -2.3447
H -4.0072 -2.9638 -0.9181
C 1.5675 3.7718 3.6695
H 0.7966 1.5729 -1.2339
O -3.0702 -2.8029 -0.8050
H -1.3618 1.9093 -0.3985
C 1.6900 -0.9674 -0.2763
O -2.7245 0.3934 0.0178
C 1.5534 -0.1261 0.9527
H -0.7375 -1.7073 0.7133
H 1.4961 -2.9602 -0.9728
H -4.2148 -1.3936 -2.5530
O 2.8076 -0.5379 -1.0860
C 2.4590 1.8101 3.0506
C 1.4887 -0.4362 -1.6208
C -1.4013 0.8240 -0.2774
H 1.3372 -1.2249 -2.3483
C 0.5708 0.7140 -1.8616
B -2.5675 -1.7531 -1.5197
C -0.4035 -2.1817 -0.2108
H -1.5058 0.4425 -2.3496
N 2.3230 2.7111 4.0002
H 1.4318 4.5351 4.4211

Rotational constants (GHz): 0.521, 0.184, 0.164

**O=C(Oc1cncnn1)[C@@]12CC[C@@H](B(O)O)[C@H](CO)C[C@H]1O2, C12H16BN3O6**

38
O=C(Oc1cncnn1)[C@@]12CC[C@@H](B(O)O)[C@H](CO)C[C@H]1O2 C12H16BN3O6
H 2.8448 -4.5971 0.4975
C -4.2439 3.8658 -0.9783
N -2.4710 2.6013 -1.6465
B 2.0771 -2.9422 -0.1411
H 0.1874 -2.4212 0.6954
C 2.4770 -1.0306 1.9052
H -1.2869 -0.5694 -2.4446
O -2.0109 0.7257 0.4804
H -1.8914 -1.5011 -1.0697
O 0.8141 1.3805 -1.6112
C 0.9106 -1.8719 0.0840
C -0.1671 1.4784 -0.9429
H 1.0015 -0.9925 -1.8894
N -3.7406 2.9873 -1.8266
C -1.8173 3.0978 -0.6234
H 2.7596 -2.2973 -1.8599
H -1.8065 4.4381 1.0810
H -1.2945 -1.1149 1.0699
C 1.4080 -0.6311 0.9076
C -1.0152 0.3260 -0.4803
H -5.2679 4.1579 -1.1557
H 2.7298 -0.1778 2.5416
N -3.6149 4.4317 0.0702
O 2.8493 -3.0405 -1.2641
C -1.0852 -0.8517 -1.4119
C -0.9338 -0.1071 0.9127
C 0.3140 0.1781 1.6770
H 0.5705 1.2373 1.6901
O -0.5265 2.7288 -0.4528
O 2.1731 -3.9657 0.7655
C -2.3763 4.0356 0.2543
C 0.2824 -1.5796 -1.3155
H 2.1091 -1.8423 2.5400
H 0.2301 -0.1640 2.7105
H 1.8836 0.0483 0.1974
H 4.1388 -2.0415 1.7067
O 3.6167 -1.4473 1.1660
H 0.1722 -2.5319 -1.8394

Rotational constants (GHz): 0.794, 0.149, 0.143

**OCc1ccncc1Cl, C6H6ClNO**

15
OCc1ccncc1Cl C6H6ClNO
H -1.9159 -0.5806 1.2672
N 1.2592 0.2306 -2.2104
O -0.2050 -0.8350 2.4208
C -0.1749 0.0027 0.2025
C 1.7548 -0.4217 -1.1563
H -1.1718 0.9115 1.8388
C -0.6857 0.6791 -0.9001
H -0.7010 -0.8639 3.2393
H 2.7375 -0.8549 -1.2866
H 1.5322 -1.0992 0.8757
C -0.9567 -0.0983 1.4769
H -0.3589 1.3009 -2.9244
C 1.0865 -0.5614 0.0535
C 0.0495 0.7715 -2.0739
Cl -2.2498 1.4185 -0.8231

Rotational constants (GHz): 1.569, 1.487, 0.767

**COC(=O)CC(=O)/C=C(/O)c1ccc(N)cc1, C12H13NO4**

30
COC(=O)CC(=O)/C=C(/O)c1ccc(N)cc1 C12H13NO4
C -3.0865 -0.6219 -1.0420
O 2.3621 -0.2339 -0.6690
C -0.0757 0.2294 2.7206
C -2.1310 -1.2822 -1.8233
H 0.3470 -1.5035 0.4735
C 1.1595 0.5898 2.0169
H 3.9466 1.1322 -2.1666
C 4.2665 1.4770 -1.1869
H 0.0268 0.2668 3.8000
N -2.4339 -1.6806 -3.1181
H -0.1456 -2.1142 -1.8383
H -4.0538 -0.3880 -1.4672
H 0.1676 1.1332 0.1485
H -1.6390 -1.8443 -3.7114
H -3.5501 0.2337 0.8615
H -3.1504 -1.1447 -3.5765
O 2.2403 0.4496 2.5601
C -0.6157 -1.2447 0.0555
O -2.3458 -0.3305 3.0167
H 1.1888 2.3723 0.8943
H 4.8732 2.3707 -1.2719
C 1.1022 1.3089 0.6727
O 3.1325 1.8554 -0.3981
C -2.8044 -0.2742 0.2670
H -2.1360 0.0243 3.8855
H 4.8168 0.6826 -0.6901
C -1.5565 -0.5623 0.8294
C 2.2488 0.8702 -0.1987
C -0.8933 -1.5941 -1.2548
C -1.2609 -0.1768 2.2106

Rotational constants (GHz): 0.600, 0.337, 0.232

**COC(=O)CC(=O)/C=C(\O)c1ccc(N)cc1, C12H13NO4**

30
COC(=O)CC(=O)/C=C(\O)c1ccc(N)cc1 C12H13NO4
H -3.5443 0.7278 1.5436
H -2.0074 -1.3687 -1.7453
O -1.1317 -1.0678 -2.1100
C 3.1994 1.3445 -2.2766
C -2.5301 -0.6340 0.2544
O -3.1050 -1.3868 -0.5460
H -0.8374 0.6366 0.7259
H 3.3647 1.9208 -0.2123
C -0.6021 -0.2802 -1.1849
C 0.7029 0.2809 -1.5406
C 2.3938 0.7020 -3.2205
H 1.1959 0.9977 0.4314
O -2.3184 -1.7091 3.2299
H -1.6349 -1.3017 5.1469
H 4.8187 2.5455 -2.0286
C -1.2589 -0.0297 -0.0073
H 4.5845 2.0239 -3.5985
H -1.5395 -2.9911 4.5743
C 1.5144 0.9202 -0.5982
H 0.5519 -0.3186 -3.5909
C 1.1671 0.1763 -2.8548
H -0.3845 -1.7645 3.9810
C -2.2798 -0.4645 2.7382
C -1.4044 -1.9503 4.3062
H -4.0751 -0.9726 1.6701
O -1.5558 0.4009 3.1630
N 4.4558 1.8200 -2.6226
C 2.7433 1.4416 -0.9573
C -3.2201 -0.3115 1.5725
H 2.7369 0.6120 -4.2428

Rotational constants (GHz): 0.884, 0.209, 0.179

**C[C@@H]1CC(=O)N(C)C1, C6H11NO**

19
C[C@@H]1CC(=O)N(C)C1 C6H11NO
H -1.7427 -1.4057 1.5509
H 2.0160 -1.2299 -1.9662
C -1.2983 0.7099 -0.2490
N 0.8648 0.1374 -0.8686
C -0.2454 0.7723 -1.3416
C -0.5285 0.2891 1.0023
H 1.5579 -0.3982 1.0386
C -1.3306 -0.5077 2.0127
H -1.8192 1.6595 -0.1614
C 1.9957 -0.1697 -1.7042
C 0.6620 -0.4832 0.4221
H -2.1597 0.0792 2.4054
H 1.9102 0.4197 -2.6128
H 2.9239 0.0810 -1.1914
H 0.4265 -1.5497 0.3136
H -0.7098 -0.8158 2.8543
O -0.3597 1.2720 -2.4436
H -2.0293 -0.0496 -0.5387
H -0.1339 1.1895 1.4776

Rotational constants (GHz): 3.656, 1.635, 1.188